Computed enthalpies of isomers (isolated molecules, 298.15 K)

**C11H8N2O (±0.6 kcal/mol)**

| isomer | ΔH relative to the lowest isomer listed (kcal/mol) |
| --- | --- |
| C#CC[C@@H](N=O)c1ccc(C#N)cc1 | 62.3 |
| C=C/C=C(\C#N)C(=O)c1ccncc1 | 0.0 |

**C3H9NOS (±0.3 kcal/mol)**

| isomer | ΔH relative to the lowest isomer listed (kcal/mol) |
| --- | --- |
| COCNCS | 3.3 |
| C[C@@H](N)[S@@](C)=O | 0.0 |

**C13H13NS (±0.2 kcal/mol)**

| isomer | ΔH relative to the lowest isomer listed (kcal/mol) |
| --- | --- |
| C=C[C@@H](CC#N)S/C=C\c1ccccc1 | 0.7 |
| C=C[C@@H](CC#N)S/C=C/c1ccccc1 | 0.0 |

**C9H12S (±0.2 kcal/mol)**

| isomer | ΔH relative to the lowest isomer listed (kcal/mol) |
| --- | --- |
| C#CC[C@@H]1C[C@@H]1/C=C/SC | 1.5 |
| C#CC[C@@H]1C[C@@H]1/C=C\SC | 1.0 |
| C#CC[C@@H]1C[C@H]1/C=C\SC | 0.0 |
| C#CC[C@@H]1C[C@H]1/C=C/SC | 0.0 |